Bond strengths, calculated (gas phase, 298.15 K, some bonds left out, machine-learned potential, ±0.02 eV)

CC(=O)Oc1cc(Cl)[nH]n1

bond: radicals formed | bond dissociation enthalpy (eV)
C-O: C[C]=O (acetyl radical) + [O]c1cc(Cl)[nH]n1 | 3.245
C-C: [CH3] (methyl radical) + O=[C]Oc1cc(Cl)[nH]n1 | 4.100
C-H: [CH2]C(=O)Oc1cc(Cl)[nH]n1 + [H] (hydrogen atom) | 4.263
N-H: CC(=O)OC1=N[N]C(Cl)=C1 + [H] (hydrogen atom) | 4.303
C-Cl: CC(=O)Oc1c[c][nH]n1 + [Cl] (chlorine atom) | 4.353
C-O: CC([O])=O + Clc1c[c]n[nH]1 | 4.503
C-H: CC(=O)Oc1[c]c(Cl)[nH]n1 + [H] (hydrogen atom) | 5.296

CNC(=O)COP(=O)(O)O

C-C: CN[C]=O + [CH2]OP(=O)(O)O | 3.955
C-H: CNC(=O)[CH]OP(=O)(O)O + [H] (hydrogen atom) | 4.007
C-O: [CH2]C(=O)NC + [O]P(=O)(O)O | 4.013
C-H: [CH2]NC(=O)COP(=O)(O)O + [H] (hydrogen atom) | 4.113
C-N: [CH3] (methyl radical) + [NH]C(=O)COP(=O)(O)O | 4.239
C-N: C[NH] + O=[C]COP(=O)(O)O | 4.389
N-H: C[N]C(=O)COP(=O)(O)O + [H] (hydrogen atom) | 4.712
O-P: CNC(=O)C[O] + O=[P](O)O | 4.963
O-H: CNC(=O)COP([O])(=O)O + [H] (hydrogen atom) | 5.043
O-P: CNC(=O)CO[P](=O)O + [OH] (hydroxyl radical) | 5.444

C#Cc1cccc(NCC=O)c1

C-N: C#Cc1cccc([NH])c1 + [CH2]C=O | 2.927
C-H: C#Cc1cccc(N[CH]C=O)c1 + [H] (hydrogen atom) | 3.236
C-C: C#Cc1cccc(N[CH2])c1 + [CH]=O (formyl radical) | 3.268
C-H: C#Cc1cccc(NC[C]=O)c1 + [H] (hydrogen atom) | 3.967
N-H: C#Cc1cccc([N]CC=O)c1 + [H] (hydrogen atom) | 3.985
C-N: C#Cc1c[c]ccc1 + [NH]CC=O | 4.411
C-H: C#Cc1c[c]cc(NCC=O)c1 + [H] (hydrogen atom) | 4.890
C-H: C#Cc1cc[c]c(NCC=O)c1 + [H] (hydrogen atom) | 4.907
C-H: C#Cc1[c]c(NCC=O)ccc1 + [H] (hydrogen atom) | 4.942
C-H: C#Cc1[c]ccc(NCC=O)c1 + [H] (hydrogen atom) | 4.988
C-H: [C]#Cc1cccc(NCC=O)c1 + [H] (hydrogen atom) | 5.636
C-C: [C]#C + O=CCNc1c[c]ccc1 | 6.058

CCC=[N+]=[N-]

C-C: [CH3] (methyl radical) + [CH2]C=[N+]=[N-] | 3.088
C-H: C[CH]C=[N+]=[N-] + [H] (hydrogen atom) | 3.165
C-C: [CH2]C (ethyl radical) + [CH]=[N+]=[N-] | 3.695
C-H: CC[C]=[N+]=[N-] + [H] (hydrogen atom) | 4.128
C-H: [CH2]CC=[N+]=[N-] + [H] (hydrogen atom) | 4.409

S=C(Cc1ccccc1)OCc1ccco1

C-O: [O]C(=S)Cc1ccccc1 + [CH2]c1ccco1 | 2.034
C-C: S=[C]OCc1ccco1 + [CH2]c1ccccc1 (benzyl radical) | 3.347
C-H: S=C([CH]c1ccccc1)OCc1ccco1 + [H] (hydrogen atom) | 3.539
C-H: S=C(Cc1ccccc1)O[CH]c1ccco1 + [H] (hydrogen atom) | 3.739
C-C: [CH2]C(=S)OCc1ccco1 + [c]1ccccc1 (phenyl radical) | 4.016
C-O: S=[C]Cc1ccccc1 + [O]Cc1ccco1 | 4.219
C-C: [CH2]OC(=S)Cc1ccccc1 + [c]1ccco1 | 4.797
C-H: S=C(Cc1c[c]ccc1)OCc1ccco1 + [H] (hydrogen atom) | 4.883
C-H: S=C(Cc1cc[c]cc1)OCc1ccco1 + [H] (hydrogen atom) | 4.892
C-H: S=C(Cc1[c]cccc1)OCc1ccco1 + [H] (hydrogen atom) | 4.904
C-H: S=C(Cc1ccccc1)OCc1cc[c]o1 + [H] (hydrogen atom) | 5.191
C-H: S=C(Cc1ccccc1)OCc1c[c]co1 + [H] (hydrogen atom) | 5.208
C-H: S=C(Cc1ccccc1)OCc1[c]cco1 + [H] (hydrogen atom) | 5.217

COC1CCCCC1Cc1ccccc1

C-C: COC1[CH]CCCC1 + [CH2]c1ccccc1 (benzyl radical) | 3.403
C-O: [CH3] (methyl radical) + [O]C1CCCCC1Cc1ccccc1 | 3.628
C-O: C[O] (methoxy radical) + [CH]1CCCCC1Cc1ccccc1 | 3.790
C-H: COC1CCCCC1[CH]c1ccccc1 + [H] (hydrogen atom) | 3.880
C-H: [CH2]OC1CCCCC1Cc1ccccc1 + [H] (hydrogen atom) | 4.126
C-H: CO[C]1CCCCC1Cc1ccccc1 + [H] (hydrogen atom) | 4.169
C-H: COC1CCCC[C]1Cc1ccccc1 + [H] (hydrogen atom) | 4.261
C-H: COC1CC[CH]CC1Cc1ccccc1 + [H] (hydrogen atom) | 4.289
C-H: COC1C[CH]CCC1Cc1ccccc1 + [H] (hydrogen atom) | 4.308
C-H: COC1[CH]CCCC1Cc1ccccc1 + [H] (hydrogen atom) | 4.309
C-H: COC1CCC[CH]C1Cc1ccccc1 + [H] (hydrogen atom) | 4.315
C-C: [CH2]C1CCCCC1OC + [c]1ccccc1 (phenyl radical) | 4.511
C-H: COC1CCCCC1Cc1[c]cccc1 + [H] (hydrogen atom) | 4.870
C-H: COC1CCCCC1Cc1c[c]ccc1 + [H] (hydrogen atom) | 4.871
C-H: COC1CCCCC1Cc1cc[c]cc1 + [H] (hydrogen atom) | 4.892

NC(=S)NF

F-N: [NH]C(N)=S + [F] (fluorine atom) | 2.616
C-N: N[C]=S + [NH]F | 3.397
N-H: NC(=S)[N]F + [H] (hydrogen atom) | 3.675
N-H: [NH]C(=S)NF + [H] (hydrogen atom) | 4.398

N#Cc1ccc(F)cn1

C-H: N#Cc1ccc(F)[c]n1 + [H] (hydrogen atom) | 4.737
C-H: N#Cc1[c]cc(F)cn1 + [H] (hydrogen atom) | 4.967
C-H: N#Cc1c[c]c(F)cn1 + [H] (hydrogen atom) | 5.014
C-F: N#Cc1cc[c]cn1 + [F] (fluorine atom) | 5.446
C-C: [C]#N + Fc1cc[c]nc1 | 5.489